Vibrations (computed, gas phase, harmonic)

**CSc1oc2c(c1OC(F)(F)F)[C@H](C)CCC2, C11H13F3O2S**

Harmonic vibrations (cm^-1): 37, 60, 62, 64, 72, 107, 141, 152, 175, 194, 200, 234, 274, 289, 317, 356, 374, 417, 442, 444, 481, 531, 549, 579, 636, 643, 662, 678, 711, 720, 770, 816, 868, 880, 913, 920, 961, 978, 988, 997, 1030, 1069, 1120, 1133, 1138, 1155, 1178, 1203, 1226, 1236, 1258, 1271, 1288, 1310, 1331, 1351, 1358, 1376, 1382, 1386, 1416, 1467, 1475, 1488, 1491, 1492, 1503, 1505, 1511, 1592, 1671, 3015, 3024, 3031, 3038, 3039, 3056, 3081, 3084, 3096, 3111, 3134, 3152, 3161
Zero-point energy: 604.9 kJ/mol
Entropy at 298.15 K (vibrations below 60 cm^-1 counted as 60): 546.3 J/(mol K)
Rotational constants (GHz): 0.538, 0.380, 0.254

**CSc1occc1Sc1c(Cl)cccc1NCc1ccccc1, C18H16ClNOS2**

Harmonic vibrations (cm^-1): 19, 21, 26, 39, 48, 50, 62, 84, 116, 140, 158, 170, 175, 204, 218, 242, 246, 291, 306, 327, 361, 396, 410, 423, 461, 464, 481, 508, 511, 527, 542, 583, 594, 624, 627, 672, 682, 708, 720, 731, 740, 751, 767, 784, 808, 860, 867, 877, 878, 900, 920, 977, 981, 989, 990, 1004, 1007, 1014, 1018, 1048, 1060, 1071, 1096, 1122, 1143, 1143, 1172, 1175, 1183, 1196, 1205, 1225, 1228, 1276, 1306, 1320, 1344, 1352, 1355, 1393, 1394, 1432, 1474, 1478, 1488, 1488, 1495, 1502, 1531, 1548, 1577, 1610, 1631, 1636, 1654, 3023, 3054, 3080, 3152, 3160, 3162, 3176, 3186, 3190, 3194, 3206, 3212, 3223, 3258, 3285, 3575
Zero-point energy: 781.1 kJ/mol
Entropy at 298.15 K (vibrations below 60 cm^-1 counted as 60): 646.0 J/(mol K)
Rotational constants (GHz): 0.246, 0.197, 0.141